## Bond strengths (computed, isolated molecules, 298.15 K, ±0.5 kcal/mol)

### O=c1ccn(Br)cc1

bond,radicals formed,bond dissociation enthalpy (kcal/mol)
Br-N,O=C1C=C[N]C=C1 + [Br],33.2
C-H,O=c1[c]cn(Br)cc1 + [H],115.4
C-H,O=c1c[c]n(Br)cc1 + [H],112.3

### O=c1ccn(C(F)(F)F)cc1

bond,radicals formed,bond dissociation enthalpy (kcal/mol)
C-N,O=C1C=C[N]C=C1 + F[C](F)F,82.0
C-F,O=c1ccn([C](F)F)cc1 + [F],123.7
C-H,O=c1[c]cn(C(F)(F)F)cc1 + [H],116.3
C-H,O=c1c[c]n(C(F)(F)F)cc1 + [H],113.0

### O=c1ccn(C2CC2)cc1

bond,radicals formed,bond dissociation enthalpy (kcal/mol)
C-N,O=C1C=C[N]C=C1 + [CH]1CC1,85.6
C-H,O=c1[c]cn(C2CC2)cc1 + [H],115.6
C-H,O=c1c[c]n(C2CC2)cc1 + [H],112.1
C-H,O=c1ccn([C]2CC2)cc1 + [H],101.1
C-H,O=c1ccn(C2[CH]C2)cc1 + [H],109.9